# Calculated acidities of COPCC(=O)O (gas phase, 298.15 K, ±1.8 kJ/mol)

ion formed: atom, deprotonation enthalpy (kJ/mol)
COPCC(=O)[O-]: O, 1418.2
COP[CH-]C(=O)O: C, 1465.4